# Bonds broken and formed, computed (isolated molecules, 298.15 K, bond dissociation enthalpies in kcal/mol, ±0.5 kcal/mol)

CC#CN1C=CNC=C1 + hydrogen sulfide, S -> CC#CS + C1=CNC=CN1
Broken: C-N in CC#CN1C=CNC=C1 78.3, S-H in hydrogen sulfide, S 90.9
Formed: C-S in CC#CS 107.3, N-H in C1=CNC=CN1 62.5
ΔH = 169.2 - 169.8 = -0.6 kcal/mol